One bond to hydrogen stretched or pressed, calculated positions (Å) and forces (eV/Å, ±0.009). Atoms in the order of the SMILES, hydrogens last

molecule                 bond    relaxed length (Å)  length (Å)  force on H, away from its neighbour (eV/Å)  energy above the relaxed shape (eV)
CC(=O)C/C=C/c1cccc(F)c1  C4–H17  1.091               1.004       3.672                                       0.147

**CC(=O)C/C=C/c1cccc(F)c1**

atom x y z Fx Fy Fz
C1 -0.461 1.972 4.203 0.023 0.050 -0.019
C2 -0.807 1.109 3.019 -0.092 -0.062 -0.026
O3 -1.388 0.055 3.141 0.008 0.005 0.017
C4 -0.400 1.649 1.659 -3.152 -1.336 -0.199
C5 -0.488 0.633 0.570 -0.099 -0.022 0.008
C6 0.490 0.413 -0.313 0.010 0.000 0.002
C7 0.452 -0.565 -1.408 0.007 -0.001 -0.013
C8 1.368 -0.451 -2.456 0.014 0.022 0.005
C9 1.349 -1.341 -3.524 -0.005 -0.013 -0.002
C10 0.419 -2.372 -3.563 -0.003 -0.001 -0.002
C11 -0.473 -2.480 -2.508 0.005 0.016 0.014
F12 -1.368 -3.482 -2.525 0.003 0.004 -0.001
C13 -0.477 -1.610 -1.437 -0.004 -0.021 -0.027
H14 -0.968 1.607 5.090 -0.004 -0.006 0.011
H15 0.618 1.940 4.363 0.001 0.002 -0.001
H16 -0.728 3.013 4.014 0.003 -0.029 0.007
H17 0.520 2.047 1.716 3.375 1.430 0.219
H18 -1.077 2.488 1.459 -0.085 -0.026 -0.005
H19 -1.407 0.064 0.526 -0.003 -0.016 -0.010
H20 1.393 1.011 -0.255 0.017 0.014 -0.002
H21 2.096 0.350 -2.437 -0.011 -0.013 0.001
H22 2.061 -1.234 -4.329 -0.003 0.003 0.006
H23 0.379 -3.081 -4.376 0.004 0.002 0.007
H24 -1.184 -1.766 -0.636 -0.010 0.001 0.011